**Reaction enthalpies from bond strengths (computed, isolated molecules, 298.15 K, bond dissociation enthalpies in kcal/mol, ±0.4 kcal/mol)**

Cc1cnnc(C#N)c1 + methane, C → acetonitrile, CC#N + Cc1ccnnc1; broken C-C in Cc1cnnc(C#N)c1 125.8, C-H in methane, C 104.7; formed C-C in acetonitrile, CC#N 122.3, C-H in Cc1ccnnc1 108.5; ΔH 230.5 - 230.8 = -0.3 kcal/mol

Cc1cnncn1 + ammonia, N → Cc1ncnnc1N + hydrogen, [H][H]; broken C-H in Cc1cnncn1 107.9, N-H in ammonia, N 107.2; formed C-N in Cc1ncnnc1N 106.1, H-H in hydrogen, [H][H] 104.1; ΔH 215.1 - 210.2 = 4.9 kcal/mol

Cc1cnno1 + hydrogen bromide, Br → BrCc1cnno1 + hydrogen, [H][H]; broken C-H in Cc1cnno1 91.1, Br-H in hydrogen bromide, Br 87.2; formed C-Br in BrCc1cnno1 55.7, H-H in hydrogen, [H][H] 104.1; ΔH 178.3 - 159.8 = 18.5 kcal/mol

Cc1cnsc1 + water, O → Oc1cnsc1 + methane, C; broken C-C in Cc1cnsc1 106.9, O-H in water, O 118.6; formed C-O in Oc1cnsc1 110.7, C-H in methane, C 104.7; ΔH 225.5 - 215.4 = 10.1 kcal/mol

Cc1cnsn1 + water, O → Cc1nsnc1O + hydrogen, [H][H]; broken C-H in Cc1cnsn1 112.6, O-H in water, O 118.6; formed C-O in Cc1nsnc1O 115.4, H-H in hydrogen, [H][H] 104.1; ΔH 231.2 - 219.5 = 11.7 kcal/mol